Reaction thermochemistry (computed, gas phase, 298.15 K, from a machine-learned potential, ±2 kJ/mol):

reaction	reaction enthalpy (kJ/mol)
O=CCN=CC(=O)O + C → C=NCC=O + CC(=O)O	12
O=CCN=CC(=O)O + O → O=C(O)C=NCC(O)O	-39
O=CCN=CC(=O)O + C#N → N#CC(O)CN=CC(=O)O	-61
O=CCN=CC(=O)O + NO → O=C(O)C=NCC=NO + O	-59
O=CCN=CC(=O)O + OO → O=C(O)C=NCC(=O)O + O	-367
O=CCN=CC(=O)O + CN → CNC(=O)C=NCC=O + O	-44
O=CCN=CC(=O)O + CO → COC(O)CN=CC(=O)O	-56
O=CCN=CC(=O)O + ClCl → O=CC(Cl)N=CC(=O)O + Cl	-117
OCCC1=NCCO1 → C=CC1=NCCO1 + O	45
OCCC1=NCCO1 + ClCl → OCC(Cl)C1=NCCO1 + Cl	-111
OCCC1=NCCO1 → O=CCC1=NCCO1 + [H][H]	91
OCCC1=NCCO1 + [H][H] → OCCC1NCCO1	-38
OCCC1=NCCO1 + C → CCC1=NCCO1 + CO	38
OCCC1=NCCO1 + ClCl → OC(Cl)CC1=NCCO1 + Cl	-143
OCCC1=NCCO1 + C → CC1=NCCO1 + CCO	23
CC(C)(C)C=CCC=O + [H][H] → CC(C)(C)C=CCCO	-77
CC(C)(C)C=CCC=O + Cl → CC(C)(C)CC(Cl)CC=O	-58
CC(C)(C)C=CCC=O + CN → CN=CCC=CC(C)(C)C + O	-21
CC(C)(C)C=CCC=O + OO → CC(C)(C)C=CCC(=O)O + O	-372
CC(C)(C)C=CCC=O + Br → CC(C)(C)C(Br)CCC=O	-76
CC(C)(C)C=CCC=O + C → C=CC(C)(C)C + CCC=O	16
CC(C)(C)C=CCC=O + O → CC(C)(C)CC(O)CC=O	-47
CC(C)(C)C=CCC=O + C → C=CCC=O + CC(C)(C)C	18
CC(O)(O)Cl → C=C(O)Cl + O	89
CC(O)(O)Cl + O → CC(O)(O)O + Cl	-12
CC(O)(O)Cl + ClCl → OC(O)(Cl)CCl + Cl	-109
CC(O)(O)Cl → C=C(O)O + Cl	75
CC(O)(O)Cl + C → CC + OC(O)Cl	37
CC(=O)C=N + [H][H] → CC(O)C=N	-72
CC(=O)C=N + NO → CC(C=N)=NO + O	-49
CC(=O)C=N + CN → CN=C(C)C=N + O	-17
CC(=O)C=N + C#N → CC(O)(C#N)C=N	-50
CC(=O)C=N + CO → COC(C)(O)C=N	-45
CC(=O)C=N + O → CC(O)(O)C=N	-28
CC(=O)C=N + [H][H] → CC(=O)CN	-104
CC(=O)C=N + ClCl → N=CC(=O)CCl + Cl	-99
O=C(OO)C1CCCC1 + CSC → O=C(O)C1CCCC1 + CS(C)=O	-197
O=C(OO)C1CCCC1 + C → CC1CCCC1 + O=COO	47
O=C(OO)C1CCCC1 + ClCl → O=C(OO)C1CCCC1Cl + Cl	-125
O=C(OO)C1CCCC1 + ClCl → O=C(OO)C1CCC(Cl)C1 + Cl	-132
O=C(OO)C1CCCC1 + [H][H] → O=C(O)C1CCCC1 + O	-324
CC1(CC#N)OCCO1 + ClCl → N#CCC1(CCl)OCCO1 + Cl	-109
CC1(CC#N)OCCO1 + O → CC1(CC(N)=O)OCCO1	-75
CC1(CC#N)OCCO1 + ClCl → CC1(C(Cl)C#N)OCCO1 + Cl	-93
CC1(CC#N)OCCO1 + C → C#N + CCC1(C)OCCO1	40
CC1(CC#N)OCCO1 + C → CC#N + CC1(C)OCCO1	7
FCC(F)C(F)F + ClCl → FCC(F)C(F)(F)Cl + Cl	-118
FCC(F)C(F)F + C → CC(F)C(F)F + CF	7
FCC(F)C(F)F + ClCl → FCC(F)(Cl)C(F)F + Cl	-120
FCC(F)C(F)F + C → CC(F)F + FCCF	1